**Computed reaction enthalpies from bond strengths (gas phase, 298.15 K, bond dissociation enthalpies in kJ/mol, ±2 kJ/mol)**

O=[N+]([O-])c1cscn1 + CCl → Cc1nc([N+](=O)[O-])cs1 + Cl
Broken: C-H in O=[N+]([O-])c1cscn1 472.3, C-Cl in CCl 349.7
Formed: C-C in Cc1nc([N+](=O)[O-])cs1 445.9, H-Cl in Cl 431.1
ΔH = 822.0 - 877.0 = -55.0 kJ/mol